Geometry and vibrations of N[C@@H](SCCO)S[C@@H]1CCC[C@H]2S[C@H]2O1, C9H17NO2S3, computed (isolated molecules, Å, at the energy minimum)

Frequencies (harmonic, cm-1): 14, 30, 38, 79, 86, 127, 135, 183, 190, 216, 247, 252, 285, 299, 322, 333, 351, 401, 417, 451, 471, 476, 507, 578, 645, 664, 684, 698, 743, 771, 795, 836, 856, 866, 888, 932, 948, 958, 965, 1025, 1038, 1050, 1070, 1091, 1092, 1105, 1115, 1158, 1173, 1194, 1206, 1215, 1235, 1246, 1264, 1284, 1300, 1321, 1366, 1373, 1381, 1385, 1400, 1406, 1407, 1423, 1440, 1472, 1485, 1488, 1493, 1505, 1640, 3012, 3016, 3034, 3041, 3042, 3053, 3063, 3076, 3079, 3081, 3091, 3100, 3135, 3182, 3474, 3568, 3569
Zero-point energy: 166.1 kcal/mol
Entropy at 298.15 K (vibrations below 60 cm^-1 counted as 60): 540.6 J/(mol K)
Rotational constants (GHz): 0.785, 0.225, 0.212

32
N[C@@H](SCCO)S[C@@H]1CCC[C@H]2S[C@H]2O1
C 1.694 1.816 -2.206
H -0.799 0.959 -1.301
C 0.553 -1.327 3.143
C 0.607 -2.762 2.802
H 1.868 2.645 -4.161
H 0.738 -1.051 4.171
C -0.470 -0.276 1.226
O -0.398 -0.461 2.628
H 0.858 -3.408 3.635
H 2.781 1.806 -2.109
H 0.016 -4.418 1.633
C -1.263 -1.370 0.536
C -0.341 -3.404 1.815
H -2.372 2.774 -1.088
H -1.120 -3.381 -0.161
N -1.373 2.946 -1.127
C 1.279 2.829 -3.261
O -0.071 2.710 -3.640
H -1.478 -1.040 -0.483
H -2.222 -1.470 1.049
C -0.537 -2.710 0.473
S -1.252 1.359 1.043
S 1.126 2.138 -0.514
S 2.060 -1.797 2.230
H 1.511 3.838 -2.907
H 0.432 -2.578 -0.010
H 1.375 0.816 -2.502
C -0.645 1.796 -0.618
H -1.309 -3.500 2.319
H -1.171 3.756 -0.553
H 0.538 -0.196 0.813
H -0.616 2.960 -2.874